**Calculated conformers (isolated molecules, atoms numbered as in the SMILES, hydrogens last, from a machine-learned potential, ±0.4 kJ/mol)**

CC(=O)[C@H]1CC[C@H](/C=N\c2ccccc2)C1

{"conformer": "1", "shape": "C1-C2-C4-C5 73°; C6-C7-C8-N9 126°; C8-N9-C10-C11 65°", "relative_energy_kj_per_mol": 0.0}
{"conformer": "2", "shape": "C1-C2-C4-C5 71°; C6-C7-C8-N9 121°; C8-N9-C10-C11 78°", "relative_energy_kj_per_mol": 0.6}
{"conformer": "3", "shape": "C1-C2-C4-C5 -172°; C6-C7-C8-N9 142°; C8-N9-C10-C11 85°", "relative_energy_kj_per_mol": 1.1}
{"conformer": "4", "shape": "C1-C2-C4-C5 73°; C6-C7-C8-N9 113°; C8-N9-C10-C11 89°", "relative_energy_kj_per_mol": 1.1}

CC(=O)[C@H]1CC[C@@H](/C=N/c2ccccc2)C1

{"conformer": "1", "shape": "C1-C2-C4-C5 87°; C6-C7-C8-N9 -122°; C8-N9-C10-C11 -137°", "relative_energy_kj_per_mol": 0.0}
{"conformer": "2", "shape": "C1-C2-C4-C5 87°; C6-C7-C8-N9 -124°; C8-N9-C10-C11 44°", "relative_energy_kj_per_mol": 0.0}
{"conformer": "3", "shape": "C1-C2-C4-C5 166°; C6-C7-C8-N9 -122°; C8-N9-C10-C11 -135°", "relative_energy_kj_per_mol": 1.4}
{"conformer": "4", "shape": "C1-C2-C4-C5 170°; C6-C7-C8-N9 121°; C8-N9-C10-C11 -134°", "relative_energy_kj_per_mol": 2.2}
{"conformer": "5", "shape": "C1-C2-C4-C5 -79°; C6-C7-C8-N9 104°; C8-N9-C10-C11 -47°", "relative_energy_kj_per_mol": 3.3}

COc1ccc(/C=C(/C2CC2)[N+](=O)[O-])cc1

{"conformer": "1", "shape": "C1-O2-C3-C4 180°; C5-C6-C7-C8 -151°; C7-C8-C9-C10 -33°; C7-C8-N12-O13 -113°", "relative_energy_kj_per_mol": 0.0}
{"conformer": "2", "shape": "C1-O2-C3-C4 -1°; C5-C6-C7-C8 153°; C7-C8-C9-C10 104°; C7-C8-N12-O13 116°", "relative_energy_kj_per_mol": 0.6}
{"conformer": "3", "shape": "C1-O2-C3-C4 1°; C5-C6-C7-C8 -25°; C7-C8-C9-C10 -103°; C7-C8-N12-O13 99°", "relative_energy_kj_per_mol": 1.5}
{"conformer": "4", "shape": "C1-O2-C3-C4 179°; C5-C6-C7-C8 178°; C7-C8-C9-C10 -105°; C7-C8-N12-O13 -98°", "relative_energy_kj_per_mol": 1.6}
{"conformer": "5", "shape": "C1-O2-C3-C4 0°; C5-C6-C7-C8 -155°; C7-C8-C9-C10 -150°; C7-C8-N12-O13 77°", "relative_energy_kj_per_mol": 1.8}

COc1ccc(/C=C(\C2CC2)[N+](=O)[O-])cc1

{"conformer": "1", "shape": "C1-O2-C3-C4 0°; C5-C6-C7-C8 156°; C7-C8-C9-C10 -44°; C7-C8-N12-O13 -164°", "relative_energy_kj_per_mol": 0.0}
{"conformer": "2", "shape": "C1-O2-C3-C4 179°; C5-C6-C7-C8 155°; C7-C8-C9-C10 -45°; C7-C8-N12-O13 -164°", "relative_energy_kj_per_mol": 0.4}

O=C=C(CCCl)c1ccc(Cl)cc1

{"conformer": "1", "shape": "C2-C3-C4-C5 -107°; C3-C4-C5-Cl6 -175°; C2-C3-C7-C8 8°", "relative_energy_kj_per_mol": 0.0}
{"conformer": "2", "shape": "C2-C3-C4-C5 -108°; C3-C4-C5-Cl6 66°; C2-C3-C7-C8 10°", "relative_energy_kj_per_mol": 0.7}
{"conformer": "3", "shape": "C2-C3-C4-C5 2°; C3-C4-C5-Cl6 -67°; C2-C3-C7-C8 0°", "relative_energy_kj_per_mol": 4.7}
{"conformer": "4", "shape": "C2-C3-C4-C5 0°; C3-C4-C5-Cl6 179°; C2-C3-C7-C8 -180°", "relative_energy_kj_per_mol": 5.0}
{"conformer": "5", "shape": "C2-C3-C4-C5 -74°; C3-C4-C5-Cl6 -63°; C2-C3-C7-C8 -18°", "relative_energy_kj_per_mol": 8.9}

O=Cc1c[nH]cn1

{"conformer": "1", "shape": "O1-C2-C3-C4 0°", "relative_energy_kj_per_mol": 0.0}
{"conformer": "2", "shape": "O1-C2-C3-C4 -180°", "relative_energy_kj_per_mol": 12.5}